## Enthalpies of homolysis (calculated, gas phase, 298.15 K, from a machine-learned potential, ±2 kJ/mol)

### N#CC1CCCC(N=[N+]=[N-])C1

bond	radicals formed	enthalpy of homolysis (kJ/mol)
C-C	[C]#N + [N-]=[N+]=NC1C[CH]CCC1	500.2
C-H	N#CC1[CH]C(N=[N+]=[N-])CCC1 + [H] (hydrogen atom)	426.1
C-H	N#CC1[CH]CCC(N=[N+]=[N-])C1 + [H] (hydrogen atom)	419.8
C-H	N#CC1CC[CH]C(N=[N+]=[N-])C1 + [H] (hydrogen atom)	418.0
C-H	N#CC1C[CH]CC(N=[N+]=[N-])C1 + [H] (hydrogen atom)	416.3
C-H	N#C[C]1CCCC(N=[N+]=[N-])C1 + [H] (hydrogen atom)	380.1
C-H	N#CC1CCC[C](N=[N+]=[N-])C1 + [H] (hydrogen atom)	380.1
C-N	N#CC1C[CH]CCC1 + [N]=[N+]=[N-]	305.7

### CC(=O)CCC(=O)C(=O)CF

bond	radicals formed	enthalpy of homolysis (kJ/mol)
C-F	[CH2]C(=O)C(=O)CCC(C)=O + [F] (fluorine atom)	424.2
C-H	[CH2]C(=O)CCC(=O)C(=O)CF + [H] (hydrogen atom)	403.6
C-H	CC(=O)C[CH]C(=O)C(=O)CF + [H] (hydrogen atom)	389.2
C-H	CC(=O)[CH]CC(=O)C(=O)CF + [H] (hydrogen atom)	386.5
C-H	CC(=O)CCC(=O)C(=O)[CH]F + [H] (hydrogen atom)	375.3
C-C	[CH3] (methyl radical) + O=[C]CCC(=O)C(=O)CF	363.0
C-C	C[C]=O (acetyl radical) + [CH2]CC(=O)C(=O)CF	360.2
C-C	[CH2]CC(C)=O + O=[C]C(=O)CF	358.3
C-C	CC(=O)CCC(=O)[C]=O + [CH2]F	343.8
C-C	[CH2]C(C)=O + [CH2]C(=O)C(=O)CF	332.1
C-C	CC(=O)CC[C]=O + O=[C]CF	312.9

### OCC=CCBr

bond	radicals formed	enthalpy of homolysis (kJ/mol)
C-H	OC[C]=CCBr + [H] (hydrogen atom)	459.9
C-H	OCC=[C]CBr + [H] (hydrogen atom)	456.3
O-H	[O]CC=CCBr + [H] (hydrogen atom)	443.2
C-C	[CH]=CCO + [CH2]Br	423.4
C-C	[CH2]O + [CH]=CCBr	412.1
C-H	OCC=C[CH]Br + [H] (hydrogen atom)	359.4
C-H	O[CH]C=CCBr + [H] (hydrogen atom)	331.8
C-O	[OH] (hydroxyl radical) + [CH2]C=CCBr	327.5
C-Br	[CH2]C=CCO + [Br] (bromine atom)	235.8

### c1ccc(-c2cnccc2C2CC2)cc1

bond	radicals formed	enthalpy of homolysis (kJ/mol)
C-C	[c]1ccccc1 (phenyl radical) + [c]1cnccc1C1CC1	483.9
C-H	[c]1cncc(-c2ccccc2)c1C1CC1 + [H] (hydrogen atom)	473.6
C-H	[c]1ccc(-c2cnccc2C2CC2)cc1 + [H] (hydrogen atom)	472.6
C-H	[c]1cccc(-c2cnccc2C2CC2)c1 + [H] (hydrogen atom)	471.2
C-H	[c]1ccccc1-c1cnccc1C1CC1 + [H] (hydrogen atom)	468.6
C-C	[c]1ccncc1-c1ccccc1 + [CH]1CC1	463.8
C-H	[CH]1CC1c1ccncc1-c1ccccc1 + [H] (hydrogen atom)	456.4
C-H	[c]1cc(C2CC2)c(-c2ccccc2)cn1 + [H] (hydrogen atom)	449.7
C-H	[c]1nccc(C2CC2)c1-c1ccccc1 + [H] (hydrogen atom)	445.3
C-H	c1ccc(-c2cnccc2[C]2CC2)cc1 + [H] (hydrogen atom)	405.7